Relaxed molecules: computed positions (Å); atoms in the order of the SMILES, hydrogens last

## C#CC[C@@H](C=C)N/C=C\CCl

Positions:
C1 -2.344 -0.857 -2.316
C2 -1.720 0.119 -1.983
C3 -0.924 1.248 -1.509
C4 0.309 0.785 -0.722
C5 1.054 1.976 -0.204
C6 2.282 2.308 -0.597
N7 -0.146 -0.054 0.380
C8 0.796 -0.593 1.232
C9 0.574 -1.635 2.051
C10 -0.740 -2.312 2.130
Cl11 -1.116 -3.290 0.637
H12 -2.897 -1.711 -2.618
H13 -0.594 1.855 -2.353
H14 -1.537 1.880 -0.863
H15 0.960 0.227 -1.405
H16 0.524 2.582 0.523
H17 2.823 1.700 -1.311
H18 2.776 3.191 -0.219
H19 -0.857 -0.711 0.086
H20 1.756 -0.095 1.232
H21 1.381 -1.991 2.673
H22 -1.565 -1.606 2.201
H23 -0.795 -3.016 2.952

Double bonds: C5=C6, C8=C9
Triple bond: C1#C2

## [N-]=[N+]=NCC=O

Positions:
N1 1.575 2.169 0.540
N2 1.245 1.090 0.640
N3 1.030 -0.114 0.833
C4 -0.296 -0.561 0.441
C5 -0.621 -0.352 -1.019
O6 0.071 0.277 -1.776
H7 -0.348 -1.625 0.662
H8 -1.087 -0.077 1.027
H9 -1.571 -0.811 -1.350

Double bonds: N1=N2, N2=N3, C5=O6